Computed bond dissociation enthalpies (isolated molecules, 298.15 K, machine-learned potential, ±2 kJ/mol)

C#CC1(C)CCC(C#N)CC1

bond: radicals formed; bond dissociation enthalpy (kJ/mol)
- C-C: [C]#C + C[C]1CCC(C#N)CC1; 517
- C-C: C#C[C]1CCC(C#N)CC1 + [CH3]; 331
- C-C: C#CC1(C)CC[CH]CC1 + [C]#N; 506
- C-H: [C]#CC1(C)CCC(C#N)CC1 + [H]; 556
- C-H: C#CC1([CH2])CCC(C#N)CC1 + [H]; 432
- C-H: C#CC1(C)[CH]CC(C#N)CC1 + [H]; 422
- C-H: C#CC1(C)C[CH]C(C#N)CC1 + [H]; 422
- C-H: C#CC1(C)CC[C](C#N)CC1 + [H]; 380

O=C(CBr)c1cccc(-c2ccccc2)c1

- C-C: O=[C]c1cccc(-c2ccccc2)c1 + [CH2]Br; 342
- C-Br: [CH2]C(=O)c1cccc(-c2ccccc2)c1 + [Br]; 263
- C-C: O=[C]CBr + [c]1cccc(-c2ccccc2)c1; 408
- C-C: O=C(CBr)c1c[c]ccc1 + [c]1ccccc1; 496
- C-H: O=C([CH]Br)c1cccc(-c2ccccc2)c1 + [H]; 385
- C-H: O=C(CBr)c1[c]ccc(-c2ccccc2)c1 + [H]; 471
- C-H: O=C(CBr)c1c[c]cc(-c2ccccc2)c1 + [H]; 472
- C-H: O=C(CBr)c1cc[c]c(-c2ccccc2)c1 + [H]; 472
- C-H: O=C(CBr)c1cccc(-c2[c]cccc2)c1 + [H]; 471
- C-H: O=C(CBr)c1cccc(-c2c[c]ccc2)c1 + [H]; 472
- C-H: O=C(CBr)c1cccc(-c2cc[c]cc2)c1 + [H]; 473
- C-H: O=C(CBr)c1[c]c(-c2ccccc2)ccc1 + [H]; 467

COC1CCN([N+](=O)[O-])C1

- C-O: [CH3] + [O]C1CCN([N+](=O)[O-])C1; 356
- C-O: C[O] + O=[N+]([O-])N1C[CH]CC1; 359
- C-H: [CH2]OC1CCN([N+](=O)[O-])C1 + [H]; 403
- C-H: CO[C]1CCN([N+](=O)[O-])C1 + [H]; 402
- C-H: COC1[CH]CN([N+](=O)[O-])C1 + [H]; 422
- C-H: COC1C[CH]N([N+](=O)[O-])C1 + [H]; 390
- C-H: COC1[CH]N([N+](=O)[O-])CC1 + [H]; 390
- N-N: COC1CC[N]C1 + O=[N+][O-]; 201

C=CCCC(C)C(=O)OC

- C-C: [CH]=C + [CH2]CC(C)C(=O)OC; 422
- C-C: [CH2]C=C + [CH2]C(C)C(=O)OC; 317
- C-C: [CH2]CC=C + C[CH]C(=O)OC; 346
- C-C: C=CCC[CH]C(=O)OC + [CH3]; 350
- C-C: C=CCC[CH]C + CO[C]=O; 387
- C-O: C=CCCC(C)[C]=O + C[O]; 420
- C-O: C=CCCC(C)C([O])=O + [CH3]; 365
- C-H: [CH]=CCCC(C)C(=O)OC + [H]; 466
- C-H: C=[C]CCC(C)C(=O)OC + [H]; 450
- C-H: C=C[CH]CC(C)C(=O)OC + [H]; 359
- C-H: C=CC[CH]C(C)C(=O)OC + [H]; 418
- C-H: C=CCC[C](C)C(=O)OC + [H]; 380
- C-H: [CH2]C(CCC=C)C(=O)OC + [H]; 428
- C-H: [CH2]OC(=O)C(C)CCC=C + [H]; 415

CNC(=O)CP(=O)(O)O

- C-N: [CH3] + [NH]C(=O)CP(=O)(O)O; 414
- C-N: C[NH] + O=[C]CP(=O)(O)O; 428
- C-C: CN[C]=O + [CH2]P(=O)(O)O; 384
- C-P: [CH2]C(=O)NC + O=[P](O)O; 387
- O-P: CNC(=O)C[P](=O)O + [OH]; 509
- C-H: [CH2]NC(=O)CP(=O)(O)O + [H]; 396
- N-H: C[N]C(=O)CP(=O)(O)O + [H]; 461
- C-H: CNC(=O)[CH]P(=O)(O)O + [H]; 408
- O-H: CNC(=O)CP([O])(=O)O + [H]; 481

CC(=O)Nc1cnc(NC(C)=O)nc1

- C-C: [CH3] + CC(=O)Nc1ncc(N[C]=O)cn1; 373
- C-N: C[C]=O + CC(=O)Nc1ncc([NH])cn1; 341
- C-N: CC([NH])=O + CC(=O)Nc1nc[c]cn1; 463
- C-N: CC(=O)Nc1cn[c]nc1 + CC([NH])=O; 472
- C-N: CC(=O)Nc1cnc([NH])nc1 + C[C]=O; 371
- C-C: CC(=O)Nc1cnc(N[C]=O)nc1 + [CH3]; 370
- C-H: [CH2]C(=O)Nc1cnc(NC(C)=O)nc1 + [H]; 410
- N-H: CC(=O)[N]c1cnc(NC(C)=O)nc1 + [H]; 397
- C-H: CC(=O)Nc1[c]nc(NC(C)=O)nc1 + [H]; 442
- N-H: CC(=O)[N]c1ncc(NC(C)=O)cn1 + [H]; 432
- C-H: [CH2]C(=O)Nc1ncc(NC(C)=O)cn1 + [H]; 410

CC(=O)OCC=Cc1cccc(Br)c1

- C-C: [CH3] + O=[C]OCC=Cc1cccc(Br)c1; 395
- C-O: C[C]=O + [O]CC=Cc1cccc(Br)c1; 420
- C-O: CC([O])=O + [CH2]C=Cc1cccc(Br)c1; 290
- C-C: [CH2]OC(C)=O + [CH]=Cc1cccc(Br)c1; 420
- C-C: [CH]=CCOC(C)=O + Brc1c[c]ccc1; 490
- C-Br: CC(=O)OCC=Cc1c[c]ccc1 + [Br]; 343
- C-H: [CH2]C(=O)OCC=Cc1cccc(Br)c1 + [H]; 413
- C-H: CC(=O)O[CH]C=Cc1cccc(Br)c1 + [H]; 331
- C-H: CC(=O)OC[C]=Cc1cccc(Br)c1 + [H]; 461
- C-H: CC(=O)OCC=[C]c1cccc(Br)c1 + [H]; 437
- C-H: CC(=O)OCC=Cc1[c]ccc(Br)c1 + [H]; 473
- C-H: CC(=O)OCC=Cc1c[c]cc(Br)c1 + [H]; 472
- C-H: CC(=O)OCC=Cc1cc[c]c(Br)c1 + [H]; 479
- C-H: CC(=O)OCC=Cc1[c]c(Br)ccc1 + [H]; 476

C=COC(C=CB(O)O)CF

- C-O: [CH]=C + [O]C(C=CB(O)O)CF; 429
- C-O: C=C[O] + OB(O)C=C[CH]CF; 209
- C-C: C=CO[CH]CF + [CH]=CB(O)O; 400
- C-B: [CH]=CC(CF)OC=C + O[B]O; 490
- B-O: C=COC(C=C[B]O)CF + [OH]; 622
- C-C: C=CO[CH]C=CB(O)O + [CH2]F; 303
- C-F: [CH2]C(C=CB(O)O)OC=C + [F]; 473
- C-H: [CH]=COC(C=CB(O)O)CF + [H]; 473
- C-H: C=[C]OC(C=CB(O)O)CF + [H]; 459
- C-H: C=CO[C](C=CB(O)O)CF + [H]; 343
- C-H: C=COC([C]=CB(O)O)CF + [H]; 450
- C-H: C=COC(C=[C]B(O)O)CF + [H]; 439
- O-H: C=COC(C=CB([O])O)CF + [H]; 483
- C-H: C=COC([CH]F)C=CB(O)O + [H]; 425